## Geometry, computed (gas phase, Å, at the energy minimum)

27
C9H15OPS
C 0.6065 1.5520 -0.0095
H 0.3949 0.4829 2.8072
H 0.6974 2.6220 0.1338
C 1.7746 -0.3985 -3.0226
H 0.7846 -0.8488 -3.0353
H 0.2189 -2.2709 -0.7254
H 1.7144 0.6753 -2.8538
H 2.6849 1.2695 -0.0356
C -0.7784 0.9871 -0.0221
P -1.5446 1.3733 1.6537
H -3.7089 0.6329 2.4261
C -0.6459 0.1762 2.7124
H -3.0400 -0.5691 1.3122
H 2.3012 -0.6081 -3.9500
S 2.7434 -1.1550 -1.7164
C -3.1535 0.4986 1.4984
H -1.4002 1.5621 -0.7172
C -0.8032 -0.4579 -0.3918
C 0.2907 -1.2200 -0.4753
H 2.1839 -1.1971 0.5204
C 1.6643 -0.6754 -0.2903
O 2.5956 -2.6229 -1.8722
H -1.7711 -0.9096 -0.5696
C 1.7086 0.8031 -0.0948
H -0.6859 -0.8395 2.3179
H -1.0939 0.1927 3.7057
H -3.7381 0.9451 0.6941
SMILES: CP(C)[C@@H]1C=C[C@@H]([S@](C)=O)C=C1

20
C7H8FN3S
H 0.1488 1.6165 2.6970
C -0.6839 0.0247 -2.7067
C 0.9459 -0.3114 2.1785
F -2.5718 1.2968 -3.2673
N -1.6540 0.2848 -3.6914
H -1.2075 0.6771 -4.5133
C 0.3390 -1.1201 -0.0236
H -0.9942 1.9388 0.5397
N -1.1014 0.2596 -1.4606
N 1.5614 -0.5199 3.4130
H 1.5529 -2.2020 1.3628
C 0.9980 -1.2905 1.1842
H 1.7908 0.3243 3.9102
H 2.3454 -1.1499 3.3830
H 0.3854 -1.8865 -0.7809
S 0.7385 -0.6082 -3.2449
C 0.2086 0.8488 1.9369
H -1.9830 0.7419 -1.3820
C -0.3780 0.0477 -0.2596
C -0.4408 1.0275 0.7251
SMILES: Nc1ccc(NC(=S)NF)cc1